# Isomers of C7H10FNO, calculated (gas phase, 298.15 K, ±0.2 kcal/mol)

| isomer | enthalpy above the lowest of these (kcal/mol) |
| --- | --- |
| NC(=O)/C(=C/CF)C1CC1 | 2.4 |
| NC(=O)/C(=C\CF)C1CC1 | 0.0 |